Distorted molecules, calculated positions (Å) and forces (eV/Å, ±0.009). Atoms in the order of the SMILES, hydrogens last

CC#C[C@@H](O)/C=C\C(=O)c1ccc([N+](=O)[O-])cc1

Energy above the relaxed shape: 0.300 eV

29
positions, forces
C -5.332 3.181 1.750 0.016 0.002 -0.014
C -4.378 2.138 1.390 -0.038 0.041 0.015
C -3.602 1.260 1.108 0.038 -0.044 -0.013
C -2.632 0.228 0.743 0.015 -0.021 -0.009
O -3.298 -1.021 0.645 -0.013 0.018 0.000
C -1.964 0.573 -0.573 -0.036 0.024 0.011
C -0.790 0.081 -0.990 0.010 -0.014 0.019
C -0.005 -0.909 -0.223 0.055 -0.114 0.015
O -0.533 -1.683 0.561 -0.104 -0.044 0.068
C 1.473 -0.972 -0.440 -0.070 1.599 -0.722
C 2.135 0.156 -1.045 3.509 -5.878 2.060
C 3.555 0.004 -1.179 -1.484 0.921 -0.177
C 4.198 -1.148 -0.761 -0.288 0.060 0.014
N 5.657 -1.243 -0.935 -0.002 0.055 -0.025
O 6.200 -2.278 -0.581 -0.032 0.015 0.000
O 6.230 -0.281 -1.421 0.015 -0.018 0.002
C 3.526 -2.215 -0.181 -0.031 0.000 -0.003
C 2.154 -2.114 -0.017 0.172 0.237 -0.129
H -5.660 3.726 0.867 -0.001 0.004 -0.006
H -6.208 2.745 2.225 -0.010 -0.006 0.013
H -4.884 3.890 2.443 -0.003 0.002 0.007
H -1.867 0.175 1.523 -0.007 0.005 -0.005
H -2.584 -1.670 0.605 0.013 -0.005 0.000
H -2.497 1.264 -1.215 0.005 -0.003 0.002
H -0.392 0.400 -1.943 -0.005 -0.001 -0.014
H 1.662 0.980 -1.332 -1.835 3.210 -1.116
H 4.127 0.808 -1.615 0.134 -0.068 0.010
H 4.075 -3.090 0.128 0.009 -0.011 0.007
H 1.591 -2.915 0.440 -0.033 0.034 -0.013

CC(=O)O[C@@H]1C(=O)NC(=O)[C@H]1CN

Energy above the relaxed shape: 0.618 eV

23
positions, forces
C -2.232 0.530 2.831 0.018 -0.012 0.015
C -1.588 -0.027 1.602 -0.017 -0.039 -0.004
O -1.627 -1.173 1.234 0.001 0.032 0.019
O -0.926 0.937 0.923 0.018 -0.006 -0.030
C -0.339 0.526 -0.305 -0.002 0.002 0.009
C -1.329 -0.171 -1.237 -0.129 -0.075 -0.122
O -2.476 0.121 -1.438 -0.026 0.043 0.023
N -0.615 -1.171 -1.871 -1.777 -2.610 -3.409
C 0.663 -1.358 -1.382 -0.006 -0.180 -0.192
O 1.477 -2.123 -1.838 0.016 0.027 0.043
C 0.852 -0.422 -0.199 0.008 0.033 -0.012
C 2.213 0.257 -0.247 -0.010 -0.005 -0.011
N 2.368 0.953 -1.522 0.004 0.031 0.014
H -2.736 -0.268 3.366 0.007 0.006 -0.007
H -2.945 1.299 2.545 -0.007 0.007 -0.005
H -1.477 0.992 3.463 -0.015 0.000 -0.007
H -0.026 1.446 -0.797 -0.005 -0.002 -0.001
H -1.083 -1.848 -2.756 1.936 2.801 3.668
H 0.763 -1.033 0.698 -0.008 -0.020 0.017
H 2.262 0.990 0.558 -0.002 0.000 0.003
H 2.984 -0.494 -0.063 0.003 -0.004 0.000
H 3.113 1.633 -1.470 -0.008 -0.010 0.001
H 2.624 0.293 -2.244 0.004 -0.018 -0.012